Heats of reaction (computed, gas phase, 298.15 K, from a machine-learned potential, ±2 kJ/mol):

| reaction | type | reaction enthalpy (kJ/mol) | Gibbs energy of reaction (kJ/mol) |
| --- | --- | --- | --- |
| C=COCC(=O)O + BrBr → O=C(O)COC(Br)CBr | addition of bromine to the C=C bond | -115.7 | -68.5 |
| C=COCC(=O)O + Cl → CC(Cl)OCC(=O)O | addition of hydrogen chloride to the C=C bond | -79.9 | -35.5 |
| C=COCC(=O)O + Br → O=C(O)COCCBr | addition of hydrogen bromide to the C=C bond | -57.0 | -14.7 |
| C=COCC(=O)O + O → CC(O)OCC(=O)O | addition of water to the C=C bond | -77.1 | -28.8 |
| C=COCC(=O)O → C=COC + O=C=O | loss of carbon dioxide | -38.2 | -81.4 |
| C=COCC(=O)O + CO → C=COCC(=O)OC + O | esterification with methanol | -21.8 | -16.1 |
| C=COCC(=O)O + [H][H] → CCOCC(=O)O | hydrogenation of the C=C bond | -118.6 | -84.9 |
| C=COCC(=O)O + C=CC=C → O=C(O)COC1CC=CCC1 | Diels-Alder reaction with 1,3-butadiene | -163.2 | -102.4 |